## Vibrations, calculated (isolated molecules, harmonic)

### C=CCc1cccc(/C=C/C(=C)C)c1, C14H16

Harmonic vibrations (cm^-1): 16, 27, 80, 90, 101, 131, 159, 219, 234, 251, 268, 278, 375, 434, 452, 460, 488, 507, 560, 562, 638, 658, 707, 717, 778, 812, 865, 867, 900, 905, 920, 924, 938, 945, 972, 985, 995, 1003, 1016, 1023, 1044, 1068, 1080, 1112, 1187, 1196, 1206, 1258, 1296, 1325, 1325, 1346, 1351, 1354, 1369, 1414, 1446, 1451, 1469, 1484, 1490, 1506, 1530, 1633, 1647, 1661, 1685, 1690, 3025, 3035, 3061, 3097, 3133, 3144, 3145, 3154, 3156, 3157, 3162, 3174, 3188, 3203, 3237, 3241
Zero-point energy: 160.4 kcal/mol
Entropy at 298.15 K (vibrations below 60 cm^-1 counted as 60): 493.6 J/(mol K)
Rotational constants (GHz): 1.465, 0.291, 0.261

### C=CCc1cccc(/C=C\C(=C)C)c1, C14H16

Harmonic vibrations (cm^-1): 21, 30, 54, 61, 84, 149, 179, 213, 244, 285, 296, 320, 374, 407, 433, 456, 506, 531, 543, 585, 664, 707, 712, 739, 747, 791, 800, 848, 898, 910, 926, 935, 940, 955, 962, 992, 994, 1000, 1016, 1021, 1046, 1067, 1106, 1126, 1167, 1186, 1230, 1236, 1264, 1301, 1321, 1339, 1344, 1351, 1408, 1432, 1456, 1460, 1466, 1485, 1491, 1501, 1520, 1625, 1644, 1655, 1684, 1691, 3034, 3044, 3080, 3118, 3126, 3132, 3140, 3144, 3150, 3154, 3167, 3171, 3180, 3198, 3235, 3235
Zero-point energy: 160.5 kcal/mol
Entropy at 298.15 K (vibrations below 60 cm^-1 counted as 60): 494.4 J/(mol K)
Rotational constants (GHz): 0.822, 0.544, 0.366

### C=CCc1cccc(/C=C\C2CCC2)c1, C15H18

Harmonic vibrations (cm^-1): 18, 38, 55, 76, 83, 134, 146, 168, 216, 259, 304, 346, 353, 405, 431, 484, 509, 525, 588, 598, 669, 688, 717, 740, 766, 795, 807, 818, 896, 912, 927, 935, 937, 939, 956, 958, 968, 990, 994, 996, 1017, 1021, 1043, 1105, 1111, 1131, 1140, 1177, 1187, 1205, 1234, 1245, 1254, 1256, 1265, 1271, 1278, 1288, 1297, 1322, 1342, 1347, 1354, 1449, 1455, 1470, 1482, 1485, 1491, 1516, 1522, 1627, 1651, 1684, 1692, 3028, 3051, 3054, 3066, 3068, 3072, 3109, 3116, 3127, 3132, 3138, 3153, 3154, 3171, 3178, 3197, 3199, 3233
Zero-point energy: 179.8 kcal/mol
Entropy at 298.15 K (vibrations below 60 cm^-1 counted as 60): 502.6 J/(mol K)
Rotational constants (GHz): 0.730, 0.437, 0.298

### C=CCc1cccc(/C=C\CC(C)=O)c1, C14H16O

Harmonic vibrations (cm^-1): 28, 31, 38, 64, 71, 102, 120, 127, 170, 228, 246, 306, 360, 391, 396, 427, 469, 481, 520, 524, 548, 602, 659, 688, 713, 746, 758, 814, 823, 884, 904, 925, 930, 935, 950, 966, 989, 992, 998, 1016, 1035, 1047, 1077, 1098, 1129, 1177, 1189, 1191, 1237, 1251, 1261, 1273, 1303, 1312, 1330, 1344, 1354, 1395, 1438, 1457, 1469, 1473, 1476, 1484, 1488, 1523, 1630, 1653, 1688, 1692, 1767, 3028, 3033, 3044, 3086, 3115, 3124, 3140, 3144, 3152, 3165, 3166, 3172, 3179, 3194, 3198, 3233
Zero-point energy: 163.5 kcal/mol
Entropy at 298.15 K (vibrations below 60 cm^-1 counted as 60): 521.6 J/(mol K)
Rotational constants (GHz): 0.717, 0.460, 0.301

### C=CCc1cccc(/C=C/Cl)c1, C11H11Cl

Harmonic vibrations (cm^-1): 22, 55, 88, 96, 126, 137, 259, 271, 279, 323, 426, 435, 463, 546, 560, 605, 660, 710, 763, 798, 830, 863, 902, 916, 929, 938, 946, 961, 989, 994, 1017, 1023, 1081, 1112, 1183, 1186, 1207, 1240, 1286, 1317, 1325, 1336, 1348, 1369, 1451, 1478, 1484, 1521, 1628, 1654, 1667, 1690, 3027, 3063, 3145, 3156, 3172, 3173, 3176, 3182, 3202, 3220, 3242
Zero-point energy: 116.2 kcal/mol
Entropy at 298.15 K (vibrations below 60 cm^-1 counted as 60): 454.2 J/(mol K)
Rotational constants (GHz): 1.339, 0.388, 0.323

### C=CCc1cccc(/C=C/F)c1, C11H11F

Harmonic vibrations (cm^-1): 25, 65, 90, 111, 142, 150, 260, 305, 317, 365, 433, 442, 466, 554, 561, 637, 671, 713, 772, 813, 845, 901, 915, 929, 938, 940, 948, 991, 994, 1018, 1023, 1081, 1105, 1139, 1185, 1192, 1207, 1248, 1309, 1325, 1328, 1345, 1347, 1370, 1451, 1477, 1484, 1523, 1631, 1656, 1690, 1714, 3027, 3064, 3144, 3155, 3170, 3176, 3182, 3183, 3202, 3221, 3241
Zero-point energy: 117.1 kcal/mol
Entropy at 298.15 K (vibrations below 60 cm^-1 counted as 60): 442.9 J/(mol K)
Rotational constants (GHz): 1.402, 0.535, 0.426